Calculated effects of one substituent (isolated molecules, 298.15 K, machine-learned potential, ±0.02 eV)

Bond dissociation enthalpy

substituent: molecule | product | bond dissociation enthalpy (eV)
- ethyl: CCCC(N)(N)C#N | CCC[C](N)N + [C]#N | 4.793
- silyl: N#CC(N)(N)C[SiH3] | [C]#N + N[C](N)C[SiH3] | 4.723
- H: CC(N)(N)C#N | C[C](N)N + [C]#N | 4.767
- dihydroxyboryl: N#CC(N)(N)CB(O)O | [C]#N + N[C](N)CB(O)O | 4.774
- tert-butyl: CC(C)(C)CC(N)(N)C#N | CC(C)(C)C[C](N)N + [C]#N | 4.658
- allyl: C=CCCC(N)(N)C#N | C=CCC[C](N)N + [C]#N | 4.803

substituent: molecule | product | bond dissociation enthalpy (eV)
- ethynyl: C#Cc1ccc(C(F)(F)F)nc1 | C#Cc1c[c]c(C(F)(F)F)nc1 + [H] | 4.968
- mercapto: FC(F)(F)c1ccc(S)cn1 | FC(F)(F)c1[c]cc(S)cn1 + [H] | 4.963
- methoxy: COc1ccc(C(F)(F)F)nc1 | COc1c[c]c(C(F)(F)F)nc1 + [H] | 4.937
- benzyl: FC(F)(F)c1ccc(Cc2ccccc2)cn1 | FC(F)(F)c1[c]cc(Cc2ccccc2)cn1 + [H] | 4.945
- acetoxy: CC(=O)Oc1ccc(C(F)(F)F)nc1 | CC(=O)Oc1c[c]c(C(F)(F)F)nc1 + [H] | 4.958
- formyl: O=Cc1ccc(C(F)(F)F)nc1 | O=Cc1c[c]c(C(F)(F)F)nc1 + [H] | 4.978
- methyl: Cc1ccc(C(F)(F)F)nc1 | Cc1c[c]c(C(F)(F)F)nc1 + [H] | 4.950
- vinyl: C=Cc1ccc(C(F)(F)F)nc1 | C=Cc1c[c]c(C(F)(F)F)nc1 + [H] | 4.956
- carbamoyl: NC(=O)c1ccc(C(F)(F)F)nc1 | NC(=O)c1c[c]c(C(F)(F)F)nc1 + [H] | 4.975
- fluoro: Fc1ccc(C(F)(F)F)nc1 | Fc1c[c]c(C(F)(F)F)nc1 + [H] | 4.962
- cyclopropyl: FC(F)(F)c1ccc(C2CC2)cn1 | FC(F)(F)c1[c]cc(C2CC2)cn1 + [H] | 4.950
- carboxy: O=C(O)c1ccc(C(F)(F)F)nc1 | O=C(O)c1c[c]c(C(F)(F)F)nc1 + [H] | 4.983

Proton affinity

substituent: molecule | product | proton affinity (eV)
- 4-methoxyphenyl: COc1ccc(NCC(=O)O)cc1 | COc1ccc([NH2+]CC(=O)O)cc1 | 9.565
- bromo: O=C(O)CNBr | O=C(O)C[NH2+]Br | 8.805
- acetamido: CC(=O)NNCC(=O)O | CC(=O)N[NH2+]CC(=O)O | 9.247
- 4-aminophenyl: Nc1ccc(NCC(=O)O)cc1 | Nc1ccc([NH2+]CC(=O)O)cc1 | 9.675
- chloro: O=C(O)CNCl | O=C(O)C[NH2+]Cl | 8.643
- 4-pyridyl: O=C(O)CNc1ccncc1 | O=C(O)C[NH2+]c1ccncc1 | 8.967
- hydroxymethyl: O=C(O)CNCO | O=C(O)C[NH2+]CO | 9.313
- methoxymethyl: COCNCC(=O)O | COC[NH2+]CC(=O)O | 9.466
- allyl: C=CCNCC(=O)O | C=CC[NH2+]CC(=O)O | 9.650
- mercapto: O=C(O)CNS | O=C(O)C[NH2+]S | 8.859
- trifluoromethoxy: O=C(O)CNOC(F)(F)F | O=C(O)C[NH2+]OC(F)(F)F | 8.385
- cyclobutyl: O=C(O)CNC1CCC1 | O=C(O)C[NH2+]C1CCC1 | 9.715